## Computed bond dissociation enthalpy by substituent (gas phase, 298.15 K, from a machine-learned potential, ±0.02 eV)

substituent: molecule, product, bond dissociation enthalpy (eV)
- methylthio: CSC(O)C(=O)OCO, CSC(O)C([O])=O + [CH2]O, 3.883
- acetyl: CC(=O)C(O)C(=O)OCO, CC(=O)C(O)C([O])=O + [CH2]O, 4.063
- aminomethyl: NCC(O)C(=O)OCO, NCC(O)C([O])=O + [CH2]O, 4.063
- acetamido: CC(=O)NC(O)C(=O)OCO, CC(=O)NC(O)C([O])=O + [CH2]O, 4.085
- methoxycarbonyl: COC(=O)C(O)C(=O)OCO, COC(=O)C(O)C([O])=O + [CH2]O, 4.086
- carbamoyl: NC(=O)C(O)C(=O)OCO, NC(=O)C(O)C([O])=O + [CH2]O, 4.092
- formyl: O=CC(O)C(=O)OCO, [O]C(=O)C(O)C=O + [CH2]O, 4.093
- acetoxy: CC(=O)OC(O)C(=O)OCO, CC(=O)OC(O)C([O])=O + [CH2]O, 4.095
- carboxy: O=C(O)C(O)C(=O)OCO, [O]C(=O)C(O)C(=O)O + [CH2]O, 4.105
- methyl: CC(O)C(=O)OCO, CC(O)C([O])=O + [CH2]O, 4.123
- hydroxymethyl: O=C(OCO)C(O)CO, [O]C(=O)C(O)CO + [CH2]O, 4.132
- isopropyl: CC(C)C(O)C(=O)OCO, CC(C)C(O)C([O])=O + [CH2]O, 4.136
- ethyl: CCC(O)C(=O)OCO, CCC(O)C([O])=O + [CH2]O, 4.136
- benzyl: O=C(OCO)C(O)Cc1ccccc1, [O]C(=O)C(O)Cc1ccccc1 + [CH2]O, 4.140
- vinyl: C=CC(O)C(=O)OCO, C=CC(O)C([O])=O + [CH2]O, 4.156
- H: O=C(CO)OCO, [O]C(=O)CO + [CH2]O, 4.156
- trifluoromethyl: O=C(OCO)C(O)C(F)(F)F, [O]C(=O)C(O)C(F)(F)F + [CH2]O, 4.197
- nitro: O=C(OCO)C(O)[N+](=O)[O-], [O]C(=O)C(O)[N+](=O)[O-] + [CH2]O, 4.220
- methylsulfonyl: CS(=O)(=O)C(O)C(=O)OCO, CS(=O)(=O)C(O)C([O])=O + [CH2]O, 4.222
- cyano: N#CC(O)C(=O)OCO, N#CC(O)C([O])=O + [CH2]O, 4.244

- methyl: CCC(=O)Nc1cccc(CO)c1, CCC(=O)[N]c1cccc(CO)c1 + [H], 4.164
- hydroxy: O=C(CO)Nc1cccc(CO)c1, O=C(CO)[N]c1cccc(CO)c1 + [H], 4.165
- H: CC(=O)Nc1cccc(CO)c1, CC(=O)[N]c1cccc(CO)c1 + [H], 4.175
- ethyl: CCCC(=O)Nc1cccc(CO)c1, CCCC(=O)[N]c1cccc(CO)c1 + [H], 4.177
- hydroxymethyl: O=C(CCO)Nc1cccc(CO)c1, O=C(CCO)[N]c1cccc(CO)c1 + [H], 4.184
- isopropyl: CC(C)CC(=O)Nc1cccc(CO)c1, CC(C)CC(=O)[N]c1cccc(CO)c1 + [H], 4.187
- tert-butyl: CC(C)(C)CC(=O)Nc1cccc(CO)c1, CC(C)(C)CC(=O)[N]c1cccc(CO)c1 + [H], 4.192
- trifluoromethyl: O=C(CC(F)(F)F)Nc1cccc(CO)c1, O=C(CC(F)(F)F)[N]c1cccc(CO)c1 + [H], 4.205
- cyclopropyl: O=C(CC1CC1)Nc1cccc(CO)c1, O=C(CC1CC1)[N]c1cccc(CO)c1 + [H], 4.223
- acetoxy: CC(=O)OCC(=O)Nc1cccc(CO)c1, CC(=O)OCC(=O)[N]c1cccc(CO)c1 + [H], 4.234
- bromo: O=C(CBr)Nc1cccc(CO)c1, O=C(CBr)[N]c1cccc(CO)c1 + [H], 4.251
- carboxy: O=C(O)CC(=O)Nc1cccc(CO)c1, O=C(O)CC(=O)[N]c1cccc(CO)c1 + [H], 4.259
- vinyl: C=CCC(=O)Nc1cccc(CO)c1, C=CCC(=O)[N]c1cccc(CO)c1 + [H], 4.259
- acetamido: CC(=O)NCC(=O)Nc1cccc(CO)c1, CC(=O)NCC(=O)[N]c1cccc(CO)c1 + [H], 4.260
- cyano: N#CCC(=O)Nc1cccc(CO)c1, N#CCC(=O)[N]c1cccc(CO)c1 + [H], 4.260
- phenyl: O=C(Cc1ccccc1)Nc1cccc(CO)c1, O=C(Cc1ccccc1)[N]c1cccc(CO)c1 + [H], 4.262
- methylthio: CSCC(=O)Nc1cccc(CO)c1, CSCC(=O)[N]c1cccc(CO)c1 + [H], 4.262
- nitro: O=C(C[N+](=O)[O-])Nc1cccc(CO)c1, O=C(C[N+](=O)[O-])[N]c1cccc(CO)c1 + [H], 4.262
- carbamoyl: NC(=O)CC(=O)Nc1cccc(CO)c1, NC(=O)CC(=O)[N]c1cccc(CO)c1 + [H], 4.265
- chloro: O=C(CCl)Nc1cccc(CO)c1, O=C(CCl)[N]c1cccc(CO)c1 + [H], 4.267
- aminomethyl: NCCC(=O)Nc1cccc(CO)c1, NCCC(=O)[N]c1cccc(CO)c1 + [H], 4.270
- amino: NCC(=O)Nc1cccc(CO)c1, NCC(=O)[N]c1cccc(CO)c1 + [H], 4.274
- ethynyl: C#CCC(=O)Nc1cccc(CO)c1, C#CCC(=O)[N]c1cccc(CO)c1 + [H], 4.274
- formyl: O=CCC(=O)Nc1cccc(CO)c1, O=CCC(=O)[N]c1cccc(CO)c1 + [H], 4.298
- mercapto: O=C(CS)Nc1cccc(CO)c1, O=C(CS)[N]c1cccc(CO)c1 + [H], 4.311
- acetyl: CC(=O)CC(=O)Nc1cccc(CO)c1, CC(=O)CC(=O)[N]c1cccc(CO)c1 + [H], 4.322
- methoxy: COCC(=O)Nc1cccc(CO)c1, COCC(=O)[N]c1cccc(CO)c1 + [H], 4.331
- methoxycarbonyl: COC(=O)CC(=O)Nc1cccc(CO)c1, COC(=O)CC(=O)[N]c1cccc(CO)c1 + [H], 4.338
- fluoro: O=C(CF)Nc1cccc(CO)c1, O=C(CF)[N]c1cccc(CO)c1 + [H], 4.342
- methylsulfonyl: CS(=O)(=O)CC(=O)Nc1cccc(CO)c1, CS(=O)(=O)CC(=O)[N]c1cccc(CO)c1 + [H], 4.355
- dimethylamino: CN(C)CC(=O)Nc1cccc(CO)c1, CN(C)CC(=O)[N]c1cccc(CO)c1 + [H], 4.391